**Calculated geometry and vibrations of CC(=O)N[C@H](O)/C=C\C(=O)c1ccncc1, C11H12N2O3 (gas phase, Å, at the energy minimum)**

Vibrational wavenumbers, cm⁻¹: 20, 36, 57, 64, 72, 95, 132, 158, 176, 231, 272, 311, 356, 381, 383, 432, 455, 470, 491, 520, 558, 616, 655, 674, 681, 703, 737, 772, 810, 831, 872, 893, 912, 988, 1002, 1009, 1009, 1022, 1024, 1045, 1063, 1088, 1101, 1111, 1139, 1222, 1238, 1256, 1269, 1278, 1320, 1352, 1357, 1407, 1434, 1447, 1461, 1480, 1493, 1528, 1550, 1605, 1640, 1656, 1707, 1717, 3060, 3124, 3142, 3157, 3178, 3180, 3183, 3200, 3212, 3216, 3644, 3685
Zero-point energy: 138.4 kcal/mol
Entropy at 298.15 K (vibrations below 60 cm^-1 counted as 60): 522.0 J/(mol K)
Rotational constants (GHz): 1.418, 0.222, 0.207

28
CC(=O)N[C@H](O)/C=C\C(=O)c1ccncc1 C11H12N2O3
H 1.75 1.47 -0.29
H -3.37 -1.35 -4.10
O 2.60 2.15 1.39
C 3.42 -2.06 1.89
C -1.97 0.10 -1.38
H -1.61 0.71 1.26
N -4.36 -0.06 -2.84
H -1.20 -1.25 -2.86
C -4.26 0.71 -1.75
H 3.22 -2.55 0.94
H 4.50 -2.01 2.04
H -3.09 1.46 -0.12
C -2.06 -0.69 -2.52
C 1.83 1.19 0.75
H 2.81 1.78 2.26
H 0.37 1.46 2.38
C 0.44 1.11 1.36
C 2.86 -0.67 1.95
H 2.34 -0.70 -0.04
H -5.14 1.26 -1.48
O 0.35 -0.21 -1.20
C -3.27 -0.74 -3.21
O 2.79 -0.04 3.01
C -0.66 0.69 0.73
C -0.67 0.17 -0.65
H 3.00 -2.64 2.70
C -3.10 0.81 -0.99
N 2.46 -0.12 0.78